Calculated bond dissociation enthalpies (isolated molecules, 298.15 K, some bonds left out, from a machine-learned potential, ±2 kJ/mol):

ClN=CC=CCc1ccccc1

| bond | radicals formed | bond dissociation enthalpy (kJ/mol) |
| --- | --- | --- |
| Cl-N | chlorine atom ([Cl]) + [N]=CC=CCc1ccccc1 | 234.2 |
| C-H | ClN=CC=C[CH]c1ccccc1 + hydrogen atom ([H]) | 327.4 |
| C-C | [CH2]C=CC=NCl + phenyl radical ([c]1ccccc1) | 351.4 |
| C-C | [CH]=CC=NCl + benzyl radical ([CH2]c1ccccc1) | 380.4 |
| C-H | ClN=C[C]=CCc1ccccc1 + hydrogen atom ([H]) | 439.6 |
| C-H | ClN=CC=[C]Cc1ccccc1 + hydrogen atom ([H]) | 455.5 |
| C-H | ClN=CC=CCc1c[c]ccc1 + hydrogen atom ([H]) | 471.7 |
| C-H | ClN=CC=CCc1[c]cccc1 + hydrogen atom ([H]) | 471.8 |
| C-H | ClN=CC=CCc1cc[c]cc1 + hydrogen atom ([H]) | 472.8 |

O=[N+]([O-])C1CNCCCNC1

| bond | radicals formed | bond dissociation enthalpy (kJ/mol) |
| --- | --- | --- |
| C-N | O=[N+][O-] + [CH]1CNCCCNC1 | 251.1 |
| C-H | O=[N+]([O-])C1CN[CH]CCNC1 + hydrogen atom ([H]) | 374.6 |
| C-H | O=[N+]([O-])C1[CH]NCCCNC1 + hydrogen atom ([H]) | 379.6 |
| N-H | O=[N+]([O-])C1C[N]CCCNC1 + hydrogen atom ([H]) | 388.1 |
| C-H | O=[N+]([O-])[C]1CNCCCNC1 + hydrogen atom ([H]) | 391.8 |
| C-H | O=[N+]([O-])C1CNC[CH]CNC1 + hydrogen atom ([H]) | 409.5 |

COc1ccnc(Br)n1

| bond | radicals formed | bond dissociation enthalpy (kJ/mol) |
| --- | --- | --- |
| C-Br | COc1ccn[c]n1 + bromine atom ([Br]) | 325.6 |
| C-O | methyl radical ([CH3]) + [O]c1ccnc(Br)n1 | 342.1 |
| C-H | [CH2]Oc1ccnc(Br)n1 + hydrogen atom ([H]) | 416.1 |
| C-O | methoxy radical (C[O]) + Brc1n[c]ccn1 | 448.9 |
| C-H | COc1c[c]nc(Br)n1 + hydrogen atom ([H]) | 455.0 |
| C-H | COc1[c]cnc(Br)n1 + hydrogen atom ([H]) | 488.1 |

C=COCC=CS

| bond | radicals formed | bond dissociation enthalpy (kJ/mol) |
| --- | --- | --- |
| C-O | C=C[O] + [CH2]C=CS | 200.3 |
| S-H | C=COCC=C[S] + hydrogen atom ([H]) | 335.5 |
| C-H | C=CO[CH]C=CS + hydrogen atom ([H]) | 339.3 |
| C-S | [CH]=CCOC=C + sulfanyl radical ([SH]) | 364.3 |
| C-C | [CH2]OC=C + [CH]=CS | 414.9 |
| C-O | vinyl radical ([CH]=C) + [O]CC=CS | 423.8 |
| C-H | C=COCC=[C]S + hydrogen atom ([H]) | 439.2 |
| C-H | C=COC[C]=CS + hydrogen atom ([H]) | 459.9 |
| C-H | C=[C]OCC=CS + hydrogen atom ([H]) | 463.2 |
| C-H | [CH]=COCC=CS + hydrogen atom ([H]) | 472.1 |

Cc1ccc2c(Cl)c[nH]c2c1

| bond | radicals formed | bond dissociation enthalpy (kJ/mol) |
| --- | --- | --- |
| N-H | Cc1ccc2c(c1)[N]C=C2Cl + hydrogen atom ([H]) | 368.6 |
| C-H | [CH2]c1ccc2c(Cl)c[nH]c2c1 + hydrogen atom ([H]) | 371.4 |
| C-Cl | Cc1ccc2[c]c[nH]c2c1 + chlorine atom ([Cl]) | 427.1 |
| C-C | methyl radical ([CH3]) + Clc1c[nH]c2c[c]ccc12 | 432.7 |
| C-H | Cc1[c]cc2c(Cl)c[nH]c2c1 + hydrogen atom ([H]) | 473.1 |
| C-H | Cc1[c]c2[nH]cc(Cl)c2cc1 + hydrogen atom ([H]) | 475.6 |
| C-H | Cc1c[c]c2c(Cl)c[nH]c2c1 + hydrogen atom ([H]) | 476.8 |

C=CCOC(=O)C(O)F

| bond | radicals formed | bond dissociation enthalpy (kJ/mol) |
| --- | --- | --- |
| C-H | C=C[CH]OC(=O)C(O)F + hydrogen atom ([H]) | 352.8 |
| C-C | C=CCO[C]=O + O[CH]F | 378.3 |
| C-H | C=CCOC(=O)[C](O)F + hydrogen atom ([H]) | 390.0 |
| C-O | C=CCOC(=O)[CH]F + hydroxyl radical ([OH]) | 409.5 |
| C-C | vinyl radical ([CH]=C) + [CH2]OC(=O)C(O)F | 420.0 |
| C-O | C=CC[O] + O=[C]C(O)F | 427.8 |
| C-F | C=CCOC(=O)[CH]O + fluorine atom ([F]) | 428.5 |
| O-H | C=CCOC(=O)C([O])F + hydrogen atom ([H]) | 454.7 |
| C-H | C=[C]COC(=O)C(O)F + hydrogen atom ([H]) | 461.1 |
| C-H | [CH]=CCOC(=O)C(O)F + hydrogen atom ([H]) | 466.6 |